## Bond lengths and angles, calculated (gas phase, atoms numbered as in the SMILES, hydrogens last)

### CC(=O)NCP(C)(C)=O

bond,length (Å)
C1-C2,1.507
C2=O3,1.219
C2-N4,1.362
N4-C5,1.445
C5-P6,1.819
P6-C7,1.798
P6-C8,1.797
P6=O9,1.479
C1-H10,1.087
C1-H11,1.088
C1-H12,1.088
N4-H13,1.006
C5-H14,1.091
C5-H15,1.089
C7-H16,1.089
C7-H17,1.089
C7-H18,1.089
C8-H19,1.089
C8-H20,1.089
C8-H21,1.088

angle,value (degrees)
C1-C2-O3,122.3
C1-C2-N4,115.3
O3-C2-N4,122.4
C2-N4-C5,121.1
N4-C5-P6,108.7
C5-P6-C7,104.8
C5-P6-C8,104.8
C5-P6-O9,111.1
C7-P6-C8,105.9
C7-P6-O9,114.9
C8-P6-O9,114.4

### CS(=O)(=O)c1cc(Cl)c(Cl)cc1Cc1cccs1

bond,length (Å)
C1-S2,1.765
S2=O3,1.433
S2=O4,1.433
S2-C5,1.781
C5:C6,1.390
C6:C7,1.388
C7-Cl8,1.717
C7:C9,1.391
C9-Cl10,1.716
C9:C11,1.391
C11:C12,1.392
C12-C13,1.512
C13-C14,1.500
C14:C15,1.366
C15:C16,1.423
C16:C17,1.365
C17:S18,1.714
C12:C5,1.405
S18:C14,1.724
C1-H19,1.086
C1-H20,1.086
C1-H21,1.089
C6-H22,1.080
C11-H23,1.081
C13-H24,1.087
C13-H25,1.091
C15-H26,1.080
C16-H27,1.079
C17-H28,1.077

angle,value (degrees)
C1-S2-O3,108.8
C1-S2-O4,107.2
C1-S2-C5,103.8
O3-S2-O4,119.8
O3-S2-C5,109.1
O4-S2-C5,107.0
S2-C5-C6,114.8
S2-C5-C12,124.1
C6-C5-C12,121.1
C5-C6-C7,120.6
C6-C7-Cl8,119.4
C6-C7-C9,119.1
Cl8-C7-C9,121.5
C7-C9-Cl10,121.1

### CC/C=N/CC(=O)OC

bond,length (Å)
C1-C2,1.518
C2-C3,1.495
C3=N4,1.268
N4-C5,1.446
C5-C6,1.515
C6=O7,1.202
C6-O8,1.341
O8-C9,1.433
C1-H10,1.087
C1-H11,1.088
C1-H12,1.088
C2-H13,1.094
C2-H14,1.094
C3-H15,1.097
C5-H16,1.098
C5-H17,1.087
C9-H18,1.084
C9-H19,1.086
C9-H20,1.087

angle,value (degrees)
C1-C2-C3,114.1
C2-C3-N4,122.4
C3-N4-C5,116.5
N4-C5-C6,110.0
C5-C6-O7,124.9
C5-C6-O8,111.0
O7-C6-O8,124.0
C6-O8-C9,114.2